# Bond dissociation enthalpies of CC(=O)OC=C(c1ccco1)C1CC1 (calculated, isolated molecules, 298.15 K, ±2 kJ/mol)

| bond | radicals formed | bond dissociation enthalpy (kJ/mol) |
| --- | --- | --- |
| C-C | [CH3] + O=[C]OC=C(c1ccco1)C1CC1 | 399.9 |
| C-O | C[C]=O + [O]C=C(c1ccco1)C1CC1 | 266.8 |
| C-O | CC([O])=O + [CH]=C(c1ccco1)C1CC1 | 421.4 |
| C-C | CC(=O)OC=[C]C1CC1 + [c]1ccco1 | 518.6 |
| C-C | CC(=O)OC=[C]c1ccco1 + [CH]1CC1 | 437.3 |
| C-H | [CH2]C(=O)OC=C(c1ccco1)C1CC1 + [H] | 410.6 |
| C-H | CC(=O)O[C]=C(c1ccco1)C1CC1 + [H] | 473.1 |
| C-H | CC(=O)OC=C(c1[c]cco1)C1CC1 + [H] | 501.0 |
| C-H | CC(=O)OC=C(c1c[c]co1)C1CC1 + [H] | 500.8 |
| C-H | CC(=O)OC=C(c1cc[c]o1)C1CC1 + [H] | 500.9 |
| C-H | CC(=O)OC=C([C]1CC1)c1ccco1 + [H] | 399.9 |
| C-H | CC(=O)OC=C(c1ccco1)C1[CH]C1 + [H] | 453.9 |